Enthalpies of isomers, calculated (isolated molecules, 298.15 K, ±1 kJ/mol)

C9H16O4S:

isomer: relative enthalpy (kJ/mol)
CC(C)(C)[C@H]1C[C@H](S(C)(=O)=O)OC1=O: 0
CC(C)(C)[C@H]1C[C@@H](S(C)(=O)=O)OC1=O: 7

C12H21NS:

C1CC[C@H]2SCC[C@H]3NCC[C@@]32CC1: 0
C1CC[C@H]2SCC[C@@H]3NCC[C@]23CC1: 2
C1CC[C@H]2SCC[C@H]3NCC[C@]32CC1: 2
C1CC[C@H]2SCC[C@@H]3NCC[C@@]23CC1: 38

C5H6BF3O5:

O=C(/C=C/[C@H](O)B(O)O)OC(F)(F)F: 0
O=C(/C=C\[C@H](O)B(O)O)OC(F)(F)F: 5

C11H11N:

C=C/C=C/C=C/c1ccncc1: 0
C=C/C=C\C=C\c1ccncc1: 7
C=C/C=C/C=C\c1ccncc1: 10
C=C/C=C\C=C/c1ccncc1: 18

C11H16:

C=CC/C=C\[C@H]1C[C@@H]1C1CC1: 0
C=CC/C=C/[C@H]1C[C@H]1C1CC1: 1
C=CC/C=C/[C@H]1C[C@@H]1C1CC1: 1
C=CC/C=C\[C@H]1C[C@H]1C1CC1: 5

C7H12O3S:

CS[C@H](C[C@H]1CO1)OC(C)=O: 0
CS[C@H](C[C@@H]1CO1)OC(C)=O: 1